Calculated positions (Å) and forces (eV/Å, ±0.009), a distorted molecule. Atoms in the order of the SMILES, hydrogens last

C=CCOC(=N)CC(C)C

Energy above the relaxed shape: 2.566 eV

atom x y z Fx Fy Fz
C1 1.173 -0.578 -3.292 -2.479 -2.552 -2.377
C2 -0.081 -1.000 -3.248 -1.697 -0.370 -2.740
C3 -1.099 -0.605 -2.242 0.161 -4.082 1.335
O4 -0.466 0.066 -1.156 1.209 -0.588 -3.473
C5 -1.238 0.376 -0.216 -4.802 -0.102 6.472
N6 -2.530 -0.081 -0.045 3.250 2.273 -0.103
C7 -0.412 1.114 0.899 -2.312 -0.630 -0.056
C8 0.795 0.401 1.422 -2.555 -3.814 2.500
C9 1.449 1.110 2.570 2.155 3.228 -7.854
C10 0.273 -0.988 2.058 -0.252 0.066 -0.989
H11 1.475 -0.061 -2.519 2.139 2.739 3.479
H12 1.760 -0.903 -4.093 1.116 -0.148 -0.779
H13 -0.521 -1.599 -4.159 0.854 1.080 1.984
H14 -1.478 -1.639 -1.792 0.343 2.062 -0.808
H15 -1.981 -0.102 -2.583 -0.234 0.534 -0.283
H16 -2.953 0.348 0.841 1.254 -0.738 -1.565
H17 -0.072 1.987 0.469 0.679 2.185 -1.099
H18 -1.107 1.437 1.703 0.398 -0.473 -0.321
H19 1.392 0.078 0.607 1.132 0.319 -0.551
H20 2.299 0.653 2.835 2.874 -1.777 1.434
H21 1.818 2.089 1.994 -0.335 -1.374 1.580
H22 0.883 1.446 3.283 -3.430 1.276 4.087
H23 -0.403 -0.802 2.896 -0.077 0.273 -0.094
H24 -0.329 -1.561 1.293 0.825 0.332 0.830
H25 1.082 -1.606 2.493 -0.217 0.280 -0.604